# Computed geometry and vibrations of COc1ccc(Cl)nn1, C5H5ClN2O (isolated molecules, Å, at the energy minimum)

14
COc1ccc(Cl)nn1 C5H5ClN2O
C -2.32 0.09 -1.21
O -1.67 -0.34 -0.01
C -0.36 -0.11 0.08
C 0.28 -0.54 1.25
C 1.62 -0.30 1.34
C 2.22 0.35 0.25
Cl 3.91 0.69 0.30
N 1.58 0.73 -0.83
N 0.26 0.50 -0.92
H -2.20 1.16 -1.34
H -3.36 -0.17 -1.08
H -1.89 -0.42 -2.07
H -0.28 -1.04 2.03
H 2.21 -0.59 2.20

Frequencies (harmonic, cm-1): 88, 143, 203, 210, 320, 326, 390, 426, 524, 546, 632, 688, 763, 831, 853, 994, 1043, 1051, 1099, 1159, 1185, 1206, 1222, 1331, 1358, 1441, 1495, 1504, 1509, 1588, 1636, 3062, 3144, 3177, 3215, 3229
Zero-point energy: 62.3 kcal/mol
Entropy at 298.15 K (vibrations below 60 cm^-1 counted as 60): 369.3 J/(mol K)
Rotational constants (GHz): 4.839, 0.747, 0.650